## Vibrations (computed, gas phase, harmonic)

### CC(=O)NN1C[C@@H](C(C)=O)CC1=O, C8H12N2O3

Vibrational wavenumbers, cm⁻¹: 40, 45, 63, 65, 91, 96, 104, 125, 235, 292, 309, 327, 347, 406, 486, 500, 533, 577, 604, 608, 626, 708, 747, 770, 832, 926, 938, 952, 995, 1011, 1018, 1057, 1076, 1096, 1115, 1188, 1198, 1228, 1252, 1258, 1304, 1316, 1347, 1378, 1402, 1404, 1441, 1471, 1476, 1479, 1487, 1495, 1513, 1522, 1773, 1778, 1804, 3045, 3056, 3061, 3074, 3086, 3117, 3128, 3130, 3142, 3161, 3166, 3612
Zero-point energy: 5.518 eV
Entropy at 298.15 K (vibrations below 60 cm^-1 counted as 60): 493.3 J/(mol K)
Rotational constants (GHz): 1.918, 0.453, 0.428

### CC(=O)NN1C[C@@H](C(N)=O)CC1=O, C7H11N3O3

Vibrational wavenumbers, cm⁻¹: 21, 49, 65, 89, 96, 98, 124, 248, 289, 299, 321, 355, 420, 484, 490, 512, 544, 579, 611, 617, 668, 699, 759, 792, 800, 846, 932, 962, 978, 1019, 1051, 1061, 1079, 1101, 1127, 1185, 1218, 1248, 1273, 1306, 1323, 1338, 1364, 1404, 1408, 1450, 1476, 1478, 1495, 1533, 1543, 1662, 1754, 1767, 1792, 3039, 3061, 3072, 3108, 3134, 3141, 3141, 3168, 3489, 3585, 3684
Zero-point energy: 5.258 eV
Entropy at 298.15 K (vibrations below 60 cm^-1 counted as 60): 477.5 J/(mol K)
Rotational constants (GHz): 1.397, 0.582, 0.488